# Tautomers (computed, gas phase, 298.15 K, ±0.4 kcal/mol)

tautomer A: tautomer B | ΔH (A to B) (kcal/mol) | ΔG (A to B) (kcal/mol) | B at equilibrium (%)
- C=CC(C(=N)O)S(C)=O: C=CC(C(N)=O)S(C)=O | -14.2 | -14.5 | >99
- C=CC(=C(N)O)S(C)=O: C=CC(C(N)=O)S(C)=O | -12.4 | -13.2 | >99